# Bond lengths and angles, computed (gas phase, atoms numbered as in the SMILES, hydrogens last)

## FC(F)(F)Oc1ccc(C(F)(F)F)c(CNc2ncns2)c1

bond: length (Å)
F1-C2: 1.332
C2-F3: 1.318
C2-F4: 1.331
C2-O5: 1.351
O5-C6: 1.384
C6:C7: 1.386
C7:C8: 1.385
C8:C9: 1.391
C9-C10: 1.501
C10-F11: 1.341
C10-F12: 1.350
C10-F13: 1.331
C9:C14: 1.399
C14-C15: 1.515
C15-N16: 1.457
N16-C17: 1.357
C17:N18: 1.313
N18:C19: 1.366
C19:N20: 1.307
N20:S21: 1.663
C14:C22: 1.394
C22:C6: 1.387
S21:C17: 1.731

angle: value (degrees)
F1-C2-F3: 108.5
F1-C2-F4: 107.6
F1-C2-O5: 112.4
F3-C2-F4: 108.6
F3-C2-O5: 107.1
F4-C2-O5: 112.5
C2-O5-C6: 120.5
O5-C6-C7: 114.1
O5-C6-C22: 124.6
C7-C6-C22: 121.3
C6-C7-C8: 119.1
C7-C8-C9: 120.4
C8-C9-C10: 118.9
C8-C9-C14: 120.3

## FC(F)(F)Oc1ccc(C(F)(F)F)cn1

bond: length (Å)
F1-C2: 1.323
C2-F3: 1.322
C2-F4: 1.322
C2-O5: 1.365
O5-C6: 1.372
C6:C7: 1.396
C7:C8: 1.377
C8:C9: 1.397
C9-C10: 1.496
C10-F11: 1.334
C10-F12: 1.340
C10-F13: 1.339
C9:C14: 1.381
C14:N15: 1.341
N15:C6: 1.310

angle: value (degrees)
F1-C2-F3: 108.4
F1-C2-F4: 108.9
F1-C2-O5: 112.4
F3-C2-F4: 108.4
F3-C2-O5: 106.0
F4-C2-O5: 112.6
C2-O5-C6: 120.0
O5-C6-C7: 114.7
O5-C6-N15: 119.8
C7-C6-N15: 125.4
C6-C7-C8: 117.0
C7-C8-C9: 118.8
C8-C9-C10: 119.7
C8-C9-C14: 118.9

## FC(F)(F)Oc1ccc(/C=C/Cc2ccccc2)cc1

bond: length (Å)
F1-C2: 1.333
C2-F3: 1.320
C2-F4: 1.335
C2-O5: 1.344
O5-C6: 1.393
C6:C7: 1.389
C7:C8: 1.383
C8:C9: 1.400
C9-C10: 1.468
C10=C11: 1.337
C11-C12: 1.505
C12-C13: 1.503
C13:C14: 1.394
C14:C15: 1.391
C15:C16: 1.391
C16:C17: 1.391
C17:C18: 1.391
C9:C19: 1.394
C19:C20: 1.392
C20:C6: 1.385
C18:C13: 1.394

angle: value (degrees)
F1-C2-F3: 108.4
F1-C2-F4: 107.2
F1-C2-O5: 112.8
F3-C2-F4: 108.1
F3-C2-O5: 107.4
F4-C2-O5: 112.8
C2-O5-C6: 120.3
O5-C6-C7: 114.0
O5-C6-C20: 125.0
C7-C6-C20: 121.0
C6-C7-C8: 119.7
C7-C8-C9: 121.0
C8-C9-C10: 123.3
C8-C9-C19: 117.7